## Conformers of CN(C)CNc1cccc(Cc2ccccc2)c1 (calculated, isolated molecules, atoms numbered as in the SMILES, hydrogens last, ±0.004 eV)

conformer: shape | relative energy (eV)
1: C1-N2-C4-N5 168°; N2-C4-N5-C6 87°; C4-N5-C6-C7 -158°; C9-C10-C11-C12 123°; C10-C11-C12-C13 -57° | 0.000
2: C1-N2-C4-N5 -175°; N2-C4-N5-C6 62°; C4-N5-C6-C7 12°; C9-C10-C11-C12 -133°; C10-C11-C12-C13 60° | 0.012
3: C1-N2-C4-N5 72°; N2-C4-N5-C6 173°; C4-N5-C6-C7 -163°; C9-C10-C11-C12 136°; C10-C11-C12-C13 120° | 0.018
4: C1-N2-C4-N5 -175°; N2-C4-N5-C6 62°; C4-N5-C6-C7 11°; C9-C10-C11-C12 53°; C10-C11-C12-C13 55° | 0.026
5: C1-N2-C4-N5 -62°; N2-C4-N5-C6 -62°; C4-N5-C6-C7 -12°; C9-C10-C11-C12 -75°; C10-C11-C12-C13 -73° | 0.035